## Bond dissociation enthalpies of CS(=O)(=O)c1cc(O)no1, calculated (isolated molecules, 298.15 K, machine-learned potential, ±0.5 kcal/mol)

bond: radicals formed, bond dissociation enthalpy (kcal/mol)
C-S: methyl radical ([CH3]) + O=[S](=O)c1cc(O)no1, 74.4
C-S: C[S](=O)=O + Oc1c[c]on1, 81.6
C-O: CS(=O)(=O)c1c[c]no1 + hydroxyl radical ([OH]), 117.7
C-H: [CH2]S(=O)(=O)c1cc(O)no1 + hydrogen atom ([H]), 104.7
C-H: CS(=O)(=O)c1[c]c(O)no1 + hydrogen atom ([H]), 124.0
O-H: CS(=O)(=O)c1cc([O])no1 + hydrogen atom ([H]), 95.3